# Isomers (calculated, gas phase, 298.15 K)

## C14H20BNO4 (±0.04 eV)

isomer: ΔH relative to the lowest isomer listed (eV)
- C=C(c1nccc(B(O)OC(C)=O)c1OCC)C(C)C: 1.061
- CN[C@@]1(B(O)O)C[C@@H](Cc2ccccc2)C[C@@H]1C(=O)O: 0.000

## C16H36N4O2Si (±0.014 eV)

- CC(C)(CO)[C@@H]1CN([Si](C)(C)C)C[C@@H]1O[C@H]1CC[C@H](NN)NC1: 0.134
- CC(C)(CO)[C@@H]1CN([Si](C)(C)C)C[C@@H]1O[C@@H]1CC[C@H](NN)NC1: 0.052
- CC(C)(CO)[C@@H]1CN([Si](C)(C)C)C[C@H]1O[C@@H]1CC[C@H](NN)NC1: 0.000

## C10H13ClN4OS (±0.03 eV)

- O[C@@H](c1cccnn1)[C@@]1(Cl)NN[C@@H]2SCC[C@@H]21: 1.265
- O/N=C\N[C@@H]1CSC[C@@]1(Cl)Cc1cncnc1: 0.914
- CC[C@@]1(NC(=O)c2cnncn2)CCS[C@H]1Cl: 0.000

## C10H12N4OS (±0.011 eV)

- O/N=C/[C@@H](CCc1cc[nH]c1)c1nncs1: 0.001
- O/N=C\[C@@H](CCc1cc[nH]c1)c1nncs1: 0.000